Electron affinities of radicals, computed (gas phase, 298.15 K, ±0.5 kcal/mol)

radical	anion	electron affinity (kcal/mol)
[CH2]C(=O)CC1CC1C=COc1ccccc1	[CH2-]C(=O)CC1CC1C=COc1ccccc1	50.9
CC(=O)[CH]C1CC1C=COc1ccccc1	CC(=O)[CH-]C1CC1C=COc1ccccc1	45.7
[CH2]C(=O)NC=CC1CC1P(C)C	[CH2-]C(=O)NC=CC1CC1P(C)C	45.3
CC(=O)[N]C=CC1CC1P(C)C	CC(=O)[N-]C=CC1CC1P(C)C	56.9
[CH2]C(=O)NC=CC1CC1c1ccccc1	[CH2-]C(=O)NC=CC1CC1c1ccccc1	44.0
CC(=O)[N]C=CC1CC1c1ccccc1	CC(=O)[N-]C=CC1CC1c1ccccc1	55.0
[CH2]C(=O)OC=CC1CC1C(=O)O	[CH2-]C(=O)OC=CC1CC1C(=O)O	53.3
CC(=O)OC=CC1C[C]1C(=O)O	CC(=O)OC=CC1C[C-]1C(=O)O	47.6
CC(=O)OC=CC1CC1C([O])=O	CC(=O)OC=CC1CC1C(=O)[O-]	82.8
[CH2]C(=O)OC=CC1CC1[N+](=O)[O-]	[CH2-]C(=O)OC=CC1CC1[N+](=O)[O-]	56.6